Geometry and vibrations, computed (gas phase, Å, at the energy minimum)

**COCC[C@@](O)(C#N)c1ccc(F)cc1, C11H12FNO2**

Harmonic vibrations (cm^-1): 28, 36, 65, 90, 116, 150, 159, 192, 228, 246, 277, 320, 344, 394, 412, 422, 425, 462, 503, 557, 591, 606, 635, 642, 681, 733, 830, 833, 844, 860, 942, 958, 972, 983, 988, 1035, 1068, 1114, 1141, 1148, 1168, 1179, 1191, 1224, 1240, 1268, 1273, 1297, 1324, 1330, 1369, 1428, 1438, 1462, 1467, 1489, 1502, 1513, 1532, 1553, 1646, 1660, 2278, 3002, 3014, 3042, 3060, 3079, 3114, 3153, 3180, 3212, 3218, 3228, 3678
Zero-point energy: 134.2 kcal/mol
Entropy at 298.15 K (vibrations below 60 cm^-1 counted as 60): 499.4 J/(mol K)
Rotational constants (GHz): 1.544, 0.287, 0.269

27
C11H12FNO2
C 2.0085 3.7279 -0.6047
O 1.3213 2.5086 -0.8084
C 0.1230 2.4426 -0.0524
C -0.4899 1.0681 -0.2208
C 0.4449 -0.0910 0.1780
O 1.5340 -0.1897 -0.7073
C 0.9455 0.1654 1.5559
N 1.3154 0.4265 2.6202
C -0.3213 -1.4023 0.1498
C -0.2275 -2.2317 -0.9629
C -0.9740 -3.4035 -1.0310
C -1.8068 -3.7216 0.0246
F -2.5277 -4.8525 -0.0352
C -1.9178 -2.9194 1.1461
C -1.1649 -1.7539 1.2017
H 1.3941 4.5728 -0.9244
H 2.9131 3.6930 -1.2032
H 2.2711 3.8532 0.4482
H 0.3457 2.6358 1.0025
H -0.5771 3.2092 -0.3996
H -0.7669 0.8950 -1.2614
H -1.3964 1.0169 0.3833
H 1.8226 0.7176 -0.8849
H 0.4398 -1.9648 -1.7675
H -0.9111 -4.0646 -1.8822
H -2.5709 -3.2114 1.9544
H -1.2269 -1.1260 2.0811

**COCC[C@@](O)(C#N)c1ccccc1, C11H13NO2**

Harmonic vibrations (cm^-1): 30, 37, 78, 97, 122, 152, 169, 231, 238, 274, 292, 328, 381, 409, 431, 448, 487, 556, 593, 619, 626, 663, 702, 711, 770, 849, 862, 935, 942, 970, 984, 994, 1010, 1018, 1051, 1068, 1101, 1141, 1148, 1168, 1175, 1192, 1201, 1225, 1240, 1273, 1298, 1330, 1357, 1369, 1429, 1458, 1465, 1484, 1490, 1502, 1514, 1531, 1534, 1635, 1654, 2278, 3002, 3013, 3042, 3061, 3078, 3115, 3152, 3173, 3186, 3197, 3208, 3225, 3681
Zero-point energy: 139.3 kcal/mol
Entropy at 298.15 K (vibrations below 60 cm^-1 counted as 60): 481.5 J/(mol K)
Rotational constants (GHz): 1.560, 0.388, 0.356

27
C11H13NO2
C -4.0504 -0.3971 -1.2847
O -2.6366 -0.4112 -1.2491
C -2.1446 -1.1417 -0.1366
C -0.6392 -0.9942 -0.0783
C -0.1548 0.4649 0.0317
O -0.4380 1.1817 -1.1454
C -0.8529 1.1038 1.1808
N -1.4392 1.5536 2.0706
C 1.3452 0.4879 0.2717
C 1.8596 0.2008 1.5348
C 3.2327 0.1500 1.7356
C 4.1012 0.3899 0.6755
C 3.5884 0.6851 -0.5814
C 2.2127 0.7342 -0.7870
H -4.4424 -1.4145 -1.3544
H -4.3468 0.1645 -2.1650
H -4.4554 0.0823 -0.3907
H -2.6030 -0.7608 0.7824
H -2.4143 -2.1977 -0.2398
H -0.2676 -1.5567 0.7787
H -0.1785 -1.4044 -0.9777
H -1.3230 0.9063 -1.4254
H 1.1881 0.0324 2.3673
H 3.6231 -0.0691 2.7192
H 5.1700 0.3548 0.8317
H 4.2581 0.8824 -1.4064
H 1.8075 0.9730 -1.7581